Distorted molecules: computed positions (Å), relaxed positions (Å), forces (eV/Å, ±0.009) and work on the way back, half of force times distance (eV); atoms in the order of the SMILES, hydrogens last

## O[C@@H](CS)c1ccc(F)cc1

Positions:
O1 -2.19 -1.25 -0.44
C2 -0.61 -0.72 -0.82
C3 -0.75 0.43 -1.84
S4 -1.90 0.06 -3.38
C5 0.11 -0.24 0.32
C6 1.60 -0.46 0.39
C7 2.19 -0.06 1.37
C8 1.55 0.62 2.28
F9 2.20 0.96 3.55
C10 0.07 0.93 2.45
C11 -0.48 0.50 1.43
H12 -2.66 -1.10 -1.16
H13 -0.35 -1.57 -1.62
H14 0.22 0.98 -2.05
H15 -1.39 1.05 -1.26
H16 -1.10 -0.96 -4.03
H17 2.04 -0.99 -0.46
H18 3.29 0.04 1.39
H19 -0.40 1.29 3.22
H20 -1.77 0.54 1.46

Relaxed positions:
O1 -2.00 -1.15 -0.50
C2 -0.73 -0.71 -0.93
C3 -0.86 0.45 -1.92
S4 -1.89 0.04 -3.35
C5 0.07 -0.27 0.27
C6 1.45 -0.43 0.29
C7 2.21 0.03 1.36
C8 1.56 0.64 2.41
F9 2.28 1.09 3.45
C10 0.18 0.81 2.42
C11 -0.56 0.35 1.34
H12 -2.54 -1.24 -1.29
H13 -0.19 -1.53 -1.43
H14 0.12 0.79 -2.25
H15 -1.37 1.28 -1.43
H16 -1.06 -0.86 -3.89
H17 1.95 -0.93 -0.54
H18 3.28 -0.10 1.39
H19 -0.29 1.29 3.27
H20 -1.63 0.45 1.34

Forces:
O1 6.85 0.25 5.31
C2 -4.04 -2.52 -4.62
C3 -0.48 0.04 -0.69
S4 2.59 -1.14 0.52
C5 3.55 -0.42 2.33
C6 -10.25 -4.36 -11.38
C7 9.03 4.01 7.47
C8 -4.02 3.85 8.55
F9 -0.27 -0.53 -2.63
C10 11.38 -0.50 1.46
C11 -9.90 -4.59 -9.59
H12 -3.13 1.20 -5.57
H13 0.55 0.91 3.00
H14 -1.32 -1.04 -0.05
H15 -0.77 1.59 0.11
H16 -1.11 1.58 1.12
H17 -0.18 0.35 0.59
H18 -0.43 -0.72 0.38
H19 -1.76 2.17 4.36
H20 3.71 -0.13 -0.64

Work:
O1 0.50
C2 0.48
C3 0.05
S4 0.03
C5 -0.12
C6 1.27
C7 0.23
C8 0.57
F9 0.09
C10 0.63
C11 1.17
H12 0.09
H13 0.35
H14 0.17
H15 0.17
H16 0.14
H17 -0.01
H18 0.05
H19 0.01
H20 0.30

Sum of the work: 6.20 eV. Energy above the relaxed shape: 6.45 eV

## O=C(CCCl)[C@@H](O)S

Positions:
O1 0.59 -1.15 0.79
C2 0.36 -0.41 -0.08
C3 0.44 0.99 0.17
C4 0.32 1.27 1.62
Cl5 0.10 3.23 1.98
C6 0.11 -0.86 -1.38
O7 0.62 -2.28 -1.45
S8 -1.86 -0.96 -1.59
H9 -0.69 1.40 -0.16
H10 0.66 1.49 -0.39
H11 -0.44 1.07 2.19
H12 1.32 1.12 2.06
H13 0.28 -0.20 -2.06
H14 0.58 -2.57 -0.65
H15 -2.00 -1.77 -0.45

Relaxed positions:
O1 0.56 -1.25 0.81
C2 0.25 -0.45 -0.05
C3 0.17 1.03 0.19
C4 0.34 1.37 1.66
Cl5 0.27 3.13 1.89
C6 -0.06 -0.98 -1.44
O7 0.51 -2.23 -1.62
S8 -1.88 -0.94 -1.65
H9 -0.78 1.40 -0.19
H10 0.95 1.51 -0.40
H11 -0.44 0.93 2.26
H12 1.30 1.03 2.03
H13 0.31 -0.30 -2.21
H14 0.63 -2.60 -0.74
H15 -2.14 -1.64 -0.54

Forces:
O1 0.61 -3.65 4.01
C2 0.70 2.71 -0.15
C3 -14.27 -12.84 16.77
C4 6.71 4.58 -0.91
Cl5 0.38 -1.69 -0.79
C6 -3.60 -8.17 1.30
O7 -0.17 5.84 -9.07
S8 1.33 -0.70 1.52
H9 1.51 -1.49 0.56
H10 10.00 16.48 -17.89
H11 -3.94 -2.24 2.26
H12 -0.96 -0.12 0.40
H13 1.92 2.90 -4.60
H14 -0.35 -2.53 7.82
H15 0.12 0.90 -1.25

Work:
O1 0.21
C2 -0.09
C3 1.84
C4 0.28
Cl5 0.15
C6 0.76
O7 0.93
S8 -0.07
H9 -0.08
H10 1.70
H11 0.24
H12 0.01
H13 0.23
H14 -0.32
H15 0.11

Sum of the work: 5.89 eV. Energy above the relaxed shape: 6.63 eV

## NC/C=C/C=N/C(F)F

Positions:
N1 0.60 0.42 3.07
C2 1.62 -0.05 2.28
C3 1.17 -0.30 0.73
C4 -0.08 0.00 0.25
C5 -0.30 -0.03 -1.14
N6 -1.37 0.10 -1.55
C7 -1.70 -0.06 -2.95
F8 -2.82 -1.00 -3.29
F9 -0.66 -0.71 -3.73
H10 -0.27 -0.21 3.02
H11 0.22 1.17 2.86
H12 1.94 -0.97 2.66
H13 2.37 0.73 2.32
H14 1.87 -0.54 0.08
H15 -1.02 0.41 0.74
H16 0.51 -0.42 -1.84
H17 -1.92 0.81 -3.55

Relaxed positions:
N1 0.52 0.45 3.12
C2 1.53 -0.03 2.20
C3 1.14 -0.18 0.76
C4 -0.06 0.09 0.24
C5 -0.33 -0.10 -1.17
N6 -1.49 0.15 -1.65
C7 -1.70 -0.05 -3.04
F8 -2.79 -0.83 -3.20
F9 -0.68 -0.68 -3.68
H10 -0.28 -0.17 3.14
H11 0.18 1.36 2.85
H12 1.90 -0.99 2.56
H13 2.39 0.65 2.25
H14 1.92 -0.55 0.10
H15 -0.88 0.45 0.85
H16 0.48 -0.47 -1.79
H17 -1.87 0.90 -3.55

Forces:
N1 -0.46 -9.43 4.02
C2 -1.07 0.01 -3.58
C3 -3.81 2.54 4.38
C4 1.34 0.94 2.30
C5 11.19 -3.62 1.27
N6 -13.15 1.48 -6.61
C7 0.31 -3.16 -2.17
F8 2.34 2.38 1.98
F9 -1.04 1.03 1.55
H10 1.93 0.61 0.38
H11 -3.41 9.29 -2.71
H12 0.98 -1.06 0.46
H13 0.90 -0.14 -0.41
H14 2.95 -1.20 -2.77
H15 1.60 -0.78 0.19
H16 -0.37 0.75 0.98
H17 -0.22 0.35 0.73

Work:
N1 -0.02
C2 0.19
C3 0.28
C4 0.04
C5 -0.06
N6 1.16
C7 0.08
F8 0.33
F9 0.06
H10 0.03
H11 0.96
H12 -0.03
H13 0.03
H14 0.05
H15 0.11
H16 0.01
H17 0.01

Sum of the work: 3.22 eV. Energy above the relaxed shape: 3.14 eV

## O=[N+]([O-])/N=C\C=C\c1ccco1

Positions:
O1 3.75 1.55 0.59
N2 3.62 0.35 0.63
O3 4.04 -0.45 -0.14
N4 3.13 -0.24 1.81
C5 1.87 -0.34 1.85
C6 0.95 -0.17 0.68
C7 -0.34 -0.31 0.78
C8 -1.36 -0.04 -0.21
C9 -2.58 -0.33 -0.29
C10 -3.14 0.11 -1.59
C11 -1.95 0.50 -2.24
O12 -0.82 0.45 -1.45
H13 1.32 -0.85 2.67
H14 1.35 0.33 -0.23
H15 -0.73 -0.74 1.67
H16 -3.32 -0.64 0.52
H17 -4.15 0.13 -2.00
H18 -1.77 0.93 -3.14

Relaxed positions:
O1 3.75 1.54 0.60
N2 3.67 0.33 0.67
O3 4.06 -0.49 -0.14
N4 3.11 -0.20 1.88
C5 1.84 -0.37 1.80
C6 0.97 -0.10 0.69
C7 -0.36 -0.34 0.79
C8 -1.31 -0.12 -0.24
C9 -2.67 -0.30 -0.29
C10 -3.09 0.10 -1.59
C11 -1.96 0.50 -2.23
O12 -0.88 0.38 -1.43
H13 1.40 -0.77 2.71
H14 1.38 0.29 -0.23
H15 -0.76 -0.74 1.72
H16 -3.28 -0.69 0.51
H17 -4.09 0.09 -1.99
H18 -1.78 0.89 -3.22

Forces:
O1 -0.40 0.33 0.00
N2 0.49 0.42 1.09
O3 0.62 -1.14 -1.94
N4 -0.09 0.69 1.55
C5 -2.60 -1.68 -1.49
C6 3.38 2.27 -0.64
C7 -2.50 -0.63 0.69
C8 7.34 0.86 -1.19
C9 -8.75 -0.47 0.22
C10 3.73 0.00 -0.12
C11 -1.59 -0.59 2.41
O12 -2.68 -0.76 1.19
H13 1.18 0.56 0.00
H14 -0.14 -0.61 0.62
H15 -0.33 -0.18 0.71
H16 1.68 0.20 -1.04
H17 0.42 -0.17 0.29
H18 0.25 0.88 -2.34

Work:
O1 0.00
N2 0.03
O3 0.03
N4 0.07
C5 0.10
C6 0.11
C7 0.04
C8 0.17
C9 0.39
C10 0.09
C11 0.02
O12 0.12
H13 0.07
H14 0.01
H15 0.02
H16 0.03
H17 0.02
H18 0.07

Sum of the work: 1.39 eV. Energy above the relaxed shape: 1.30 eV